## Electron affinities of radicals (computed, gas phase, 298.15 K, ±0.02 eV)

radical                            anion                               electron affinity (eV)
[CH2]C(=O)Oc1cnc(C(C)C)cn1         [CH2-]C(=O)Oc1cnc(C(C)C)cn1         2.442
[CH2]C(=O)Oc1cnc(-c2ccccc2)cn1     [CH2-]C(=O)Oc1cnc(-c2ccccc2)cn1     2.555
[CH2]C(=O)Oc1cnc(Br)cn1            [CH2-]C(=O)Oc1cnc(Br)cn1            2.689
[CH2]C(=O)Oc1cnc(C(N)=O)cn1        [CH2-]C(=O)Oc1cnc(C(N)=O)cn1        2.749
[CH2]C(=O)Nc1cnc([N+](=O)[O-])cn1  [CH2-]C(=O)Nc1cnc([N+](=O)[O-])cn1  2.789
[CH2]C(=O)Oc1cnc(C(F)(F)F)cn1      [CH2-]C(=O)Oc1cnc(C(F)(F)F)cn1      2.833
[CH2]C(=O)Oc1cnc(C#N)cn1           [CH2-]C(=O)Oc1cnc(C#N)cn1           2.967
[CH2]C(=O)Oc1cnc(C(=O)O)cn1        [CH2-]C(=O)Oc1cnc(C(=O)O)cn1        2.968
CC(=O)[N]c1cnc([N+](=O)[O-])cn1    CC(=O)[N-]c1cnc([N+](=O)[O-])cn1    3.787
CC(=O)Oc1cnc(C([O])=O)cn1          CC(=O)Oc1cnc(C(=O)[O-])cn1          3.931